# Vibrations, calculated (isolated molecules, harmonic)

## O=[N+]([O-])c1cc(Cc2ccccc2F)ncn1, C11H8FN3O2

Vibrational wavenumbers, cm⁻¹: 14, 22, 28, 50, 142, 148, 189, 207, 280, 294, 325, 389, 423, 439, 465, 514, 531, 542, 550, 595, 629, 717, 728, 746, 772, 792, 797, 840, 869, 885, 898, 931, 953, 964, 994, 999, 1008, 1053, 1122, 1124, 1172, 1200, 1208, 1222, 1256, 1272, 1301, 1316, 1338, 1365, 1373, 1381, 1464, 1490, 1496, 1536, 1594, 1613, 1636, 1654, 1666, 3059, 3105, 3180, 3198, 3205, 3212, 3220, 3246
Zero-point energy: 112.9 kcal/mol
Entropy at 298.15 K (vibrations below 60 cm^-1 counted as 60): 489.8 J/(mol K)
Rotational constants (GHz): 0.800, 0.304, 0.259

## O=C(N[C@@H]1CCNC1)c1cccc2ccncc12, C14H15N3O

Vibrational wavenumbers, cm⁻¹: 19, 41, 54, 70, 83, 137, 173, 182, 212, 248, 275, 357, 389, 402, 446, 457, 474, 520, 525, 574, 589, 620, 663, 678, 732, 764, 771, 795, 810, 822, 827, 852, 870, 896, 918, 936, 948, 960, 963, 985, 992, 999, 1032, 1037, 1080, 1086, 1094, 1116, 1148, 1164, 1194, 1213, 1220, 1240, 1242, 1265, 1269, 1288, 1292, 1307, 1329, 1344, 1379, 1397, 1405, 1422, 1440, 1473, 1474, 1496, 1514, 1527, 1535, 1540, 1618, 1630, 1663, 1722, 2974, 2996, 3079, 3099, 3106, 3131, 3139, 3179, 3180, 3188, 3197, 3205, 3208, 3550, 3612
Zero-point energy: 171.6 kcal/mol
Entropy at 298.15 K (vibrations below 60 cm^-1 counted as 60): 512.7 J/(mol K)
Rotational constants (GHz): 0.889, 0.231, 0.204

## COCNC(=S)Nc1ccc(C(F)(F)F)cc1, C10H11F3N2OS

Vibrational wavenumbers, cm⁻¹: 7, 22, 34, 53, 64, 103, 115, 142, 184, 196, 229, 248, 293, 311, 350, 405, 413, 424, 433, 486, 510, 516, 584, 599, 629, 636, 653, 678, 714, 742, 767, 794, 837, 859, 913, 929, 968, 989, 1033, 1050, 1092, 1108, 1136, 1154, 1174, 1187, 1203, 1206, 1220, 1238, 1288, 1327, 1345, 1351, 1359, 1373, 1441, 1444, 1480, 1499, 1509, 1521, 1526, 1563, 1606, 1659, 1669, 3020, 3045, 3093, 3106, 3160, 3174, 3209, 3212, 3250, 3510, 3648
Zero-point energy: 131.5 kcal/mol
Entropy at 298.15 K (vibrations below 60 cm^-1 counted as 60): 547.2 J/(mol K)
Rotational constants (GHz): 0.892, 0.171, 0.151

## CCOc1ccc(C)c(S)c1/C=N\[C@@H]1CC[C@H]1C(C)(C)C, C18H27NOS

Vibrational wavenumbers, cm⁻¹: 20, 33, 48, 57, 65, 84, 106, 123, 136, 149, 152, 174, 189, 228, 237, 251, 254, 262, 272, 285, 290, 303, 314, 321, 322, 342, 357, 376, 388, 419, 445, 479, 500, 511, 534, 561, 593, 604, 643, 692, 739, 756, 780, 806, 821, 842, 847, 876, 903, 919, 942, 943, 947, 951, 954, 960, 979, 991, 1005, 1012, 1045, 1060, 1062, 1064, 1098, 1106, 1115, 1135, 1149, 1175, 1189, 1198, 1219, 1227, 1251, 1258, 1262, 1273, 1276, 1280, 1294, 1308, 1310, 1322, 1369, 1394, 1399, 1401, 1404, 1412, 1421, 1430, 1431, 1434, 1484, 1489, 1490, 1491, 1492, 1494, 1500, 1504, 1507, 1509, 1514, 1515, 1525, 1532, 1624, 1635, 1669, 2712, 3014, 3017, 3020, 3023, 3029, 3033, 3050, 3053, 3059, 3064, 3067, 3088, 3089, 3094, 3098, 3099, 3102, 3105, 3115, 3120, 3127, 3134, 3134, 3141, 3178, 3225
Zero-point energy: 259.9 kcal/mol
Entropy at 298.15 K (vibrations below 60 cm^-1 counted as 60): 654.7 J/(mol K)
Rotational constants (GHz): 0.318, 0.258, 0.180